Relaxed molecules, calculated positions (bohr). Atoms in the order of the SMILES, hydrogens last

{"atoms": ["F", "C", "C", "C", "C", "C", "C", "O", "C", "C", "O", "H", "H", "H", "H", "H", "H", "H", "H", "H"],
 "positions": [[-0.315, -1.373, -3.325], [0.934, 0.359, -1.793], [-0.913, 1.386, 0.145], [-1.787, -0.562, 1.961], [-4.033, -1.726, 2.366], [-3.632, -3.476, 4.393], [-1.173, -3.241, 5.054], [-0.01, -1.47, 3.592], [1.966, 2.406, -3.46], [4.536, 2.258, -4.436], [3.937, 3.858, -2.335], [2.488, -0.625, -0.864], [-2.544, 2.166, -0.843], [0.024, 2.927, 1.151], [-5.752, -1.384, 1.339], [-4.989, -4.734, 5.234], [-0.009, -4.144, 6.449], [0.571, 3.498, -4.492], [5.015, 3.252, -6.158], [5.682, 0.628, -3.976]]}

SMILES: F[C@H](Cc1ccco1)[C@@H]1CO1


{"atoms": ["O", "C", "O", "N", "C", "S", "N", "C", "C", "C", "C", "Cl", "C", "C", "H", "H", "H", "H", "H", "H", "H"],
 "positions": [[4.014, 4.038, -1.779], [5.722, 2.862, -0.799], [8.141, 3.611, -0.851], [5.514, 0.644, 0.49], [3.337, -0.795, 0.985], [3.746, -3.437, 2.599], [1.221, 0.228, 0.048], [-1.312, -0.579, 0.132], [-2.182, -2.771, 1.303], [-4.748, -3.341, 1.244], [-6.431, -1.744, 0.03], [-9.615, -2.476, -0.031], [-5.583, 0.45, -1.141], [-3.031, 1.018, -1.084], [8.172, 5.177, -1.781], [7.105, -0.123, 1.198], [1.506, 1.882, -0.886], [-0.88, -4.015, 2.246], [-5.434, -5.037, 2.147], [-6.905, 1.687, -2.082], [-2.357, 2.722, -1.994]]}

SMILES: O=C(O)NC(=S)Nc1ccc(Cl)cc1